Proton affinities (calculated, gas phase, 298.15 K, ±1.9 kJ/mol):

C=C(C)C=NC

| ion formed | atom | proton affinity (kJ/mol) |
| --- | --- | --- |
| C=C(C)C=[NH+]C | N | 945.8 |

CP(C)C(C=O)CCF

| ion formed | atom | proton affinity (kJ/mol) |
| --- | --- | --- |
| C[PH+](C)C(C=O)CCF | P | 938.5 |
| CP(C)C(C=[OH+])CCF | O | 845.6 |